## Calculated reaction enthalpies from bond strengths (gas phase, 298.15 K, bond dissociation enthalpies in kJ/mol, machine-learned potential, ±2 kJ/mol)

COc1cnnc(F)n1 + O (water) → COO (methyl hydroperoxide) + Fc1nccnn1
Broken: O-C in COc1cnnc(F)n1 448.0, O-H in O (water) 496.4
Formed: O-O in COO (methyl hydroperoxide) 184.3, C-H in Fc1nccnn1 446.7
ΔH = 944.4 - 631.0 = 313.4 kJ/mol